Reaction energies (computed, isolated molecules, 298.15 K, from a machine-learned potential, ±0.02 eV):

| reaction | heat of reaction (eV) | Gibbs energy of reaction (eV) |
| --- | --- | --- |
| COC(=O)CC(N)O = COC(=O)C=CN + water (O) | 0.201 | -0.310 |
| COC(=O)CC(N)O + chlorine (ClCl) = COC(=O)C(Cl)C(N)O + hydrogen chloride (Cl) | -1.081 | -1.054 |
| COC(=O)CC(N)O = COC(=O)CC(N)=O + hydrogen ([H][H]) | 0.127 | -0.273 |
| COC(=O)CC(N)O + methane (C) = CCC(=O)OC + NCO | 0.388 | 0.254 |